Computed proton affinities (isolated molecules, 298.15 K, machine-learned potential, ±0.5 kcal/mol)

**C1CC2OCOC2O1**

ion formed: atom; proton affinity (kcal/mol)
- C1OC2CC[OH+]C2O1: O; 196.0
- C1CC2OC[OH+]C2O1: O; 193.1
- C1CC2[OH+]COC2O1: O; 187.2

**CCCC=CCC(=O)O**

- CCCC=CCC(O)=[OH+]: O; 198.3

**C=COC(C=C)P(C)C**

- C=COC(C=C)[PH+](C)C: P; 226.4
- C=C[OH+]C(C=C)P(C)C: O; 193.2

**CCCOC(=O)C(N)S(C)(=O)=O**

- CCCOC(=O)C([NH3+])S(C)(=O)=O: N; 211.6
- CCCOC(=[OH+])C(N)S(C)(=O)=O: O; 202.6
- CCCOC(=O)C(N)S(C)(=O)=[OH+]: O; 201.5

**OCC1CS1**

- OCC1C[SH+]1: S; 199.9
- [OH2+]CC1CS1: O; 191.9

**C#CCOC(=O)C(N)S(C)(=O)=O**

- C#CCOC(=O)C([NH3+])S(C)(=O)=O: N; 209.8
- C#CCOC(=O)C(N)S(C)(=O)=[OH+]: O; 199.4
- C#CCOC(=[OH+])C(N)S(C)(=O)=O: O; 199.2

**O=C(O)COB(O)O**

- OB(O)OCC(O)=[OH+]: O; 194.5
- O=C(O)C[OH+]B(O)O: O; 190.1

**COCCc1cccc(NC(C)=O)c1**

- COCCc1cccc(NC(C)=[OH+])c1: O; 219.0
- C[OH+]CCc1cccc(NC(C)=O)c1: O; 218.7